Computed reaction enthalpies from bond strengths (isolated molecules, 298.15 K, bond dissociation enthalpies in kJ/mol, ±2 kJ/mol)

COC(=O)C(C)CCc1ccccc1 + Br → BrCc1ccccc1 + COC(=O)C(C)C
Broken: C-C in COC(=O)C(C)CCc1ccccc1 329.4, Br-H in Br 364.7
Formed: C-Br in BrCc1ccccc1 244.8, C-H in COC(=O)C(C)C 427.1
ΔH = 694.1 - 671.9 = 22.2 kJ/mol

COC(=O)C(C)CN(C)C + Cl → CCl + CC(CN(C)C)C(=O)O
Broken: C-O in COC(=O)C(C)CN(C)C 344.3, Cl-H in Cl 431.1
Formed: C-Cl in CCl 349.7, O-H in CC(CN(C)C)C(=O)O 443.0
ΔH = 775.4 - 792.7 = -17.3 kJ/mol